Geometry and vibrations (computed, gas phase, Å, at the energy minimum)

NC(=O)O[C@@H](F)c1nnns1, C3H3FN4O2S

14
C3H3FN4O2S
N 1.51 1.69 -1.85
C 1.05 0.45 -1.61
O 1.04 -0.48 -2.37
O 0.58 0.39 -0.31
C 0.15 -0.87 0.09
F 1.22 -1.56 0.59
C -0.86 -0.68 1.17
N -2.11 -0.40 0.92
N -2.81 -0.25 2.08
N -2.15 -0.42 3.15
S -0.54 -0.79 2.83
H 1.79 1.92 -2.78
H 1.37 2.42 -1.17
H -0.25 -1.43 -0.76

Harmonic vibrations (cm^-1): 12, 52, 72, 126, 176, 195, 229, 312, 385, 459, 541, 567, 595, 634, 646, 670, 741, 779, 800, 933, 952, 1038, 1090, 1118, 1148, 1256, 1283, 1341, 1362, 1410, 1506, 1626, 1851, 3141, 3634, 3772
Zero-point energy: 218 kJ/mol
Entropy at 298.15 K (vibrations below 60 cm^-1 counted as 60): 425.3 J/(mol K)
Rotational constants (GHz): 2.318, 0.542, 0.501

COc1ccc(BCS)cc1, C8H11BOS

22
C8H11BOS
C 3.14 1.39 2.09
O 1.73 1.49 2.12
C 1.04 0.76 1.21
C 1.63 -0.07 0.25
C 0.80 -0.77 -0.63
C -0.59 -0.68 -0.59
B -1.45 -1.50 -1.58
C -3.00 -1.37 -1.66
S -2.90 -0.09 -2.98
C -1.14 0.17 0.39
C -0.35 0.88 1.27
H 3.47 0.36 2.27
H 3.55 1.73 1.13
H 3.51 2.02 2.89
H 2.70 -0.17 0.18
H 1.27 -1.41 -1.37
H -0.91 -2.25 -2.34
H -3.52 -2.20 -2.12
H -3.57 -0.99 -0.82
H -2.40 0.88 -2.22
H -2.22 0.27 0.47
H -0.78 1.53 2.03

Harmonic vibrations (cm^-1): 39, 61, 78, 116, 153, 200, 246, 266, 298, 368, 377, 425, 438, 528, 534, 642, 666, 690, 731, 798, 822, 834, 836, 856, 922, 970, 988, 1018, 1029, 1079, 1081, 1130, 1141, 1168, 1182, 1197, 1214, 1283, 1311, 1334, 1340, 1439, 1469, 1480, 1507, 1517, 1552, 1611, 1648, 2613, 2705, 3026, 3096, 3097, 3161, 3162, 3166, 3177, 3203, 3219
Zero-point energy: 456 kJ/mol
Entropy at 298.15 K (vibrations below 60 cm^-1 counted as 60): 444.2 J/(mol K)
Rotational constants (GHz): 2.953, 0.393, 0.377

CC(=O)OCNC(=O)c1cccc(Cl)c1, C10H10ClNO3

25
C10H10ClNO3
C -0.84 3.95 -1.55
C -1.45 2.63 -1.18
O -1.78 1.77 -1.96
O -1.57 2.51 0.15
C -2.15 1.26 0.58
N -1.31 0.14 0.31
C -0.34 -0.23 1.21
O -0.24 0.28 2.31
C 0.57 -1.33 0.75
C 0.25 -2.21 -0.28
C 1.15 -3.21 -0.64
C 2.37 -3.33 0.01
C 2.67 -2.44 1.04
Cl 4.19 -2.59 1.86
C 1.79 -1.45 1.43
H -0.87 4.07 -2.63
H -1.36 4.76 -1.05
H 0.20 3.97 -1.21
H -3.10 1.13 0.06
H -2.27 1.36 1.65
H -1.22 -0.13 -0.65
H -0.70 -2.15 -0.78
H 0.90 -3.90 -1.43
H 3.08 -4.09 -0.26
H 2.01 -0.77 2.24

Harmonic vibrations (cm^-1): 20, 36, 52, 60, 81, 123, 140, 173, 199, 236, 254, 334, 363, 408, 416, 429, 478, 507, 569, 588, 619, 664, 688, 705, 737, 767, 816, 842, 884, 925, 935, 991, 996, 1016, 1049, 1064, 1075, 1106, 1120, 1145, 1187, 1193, 1268, 1294, 1311, 1338, 1342, 1409, 1444, 1454, 1480, 1485, 1487, 1508, 1546, 1622, 1644, 1750, 1786, 3068, 3114, 3144, 3184, 3190, 3197, 3204, 3217, 3220, 3643
Zero-point energy: 498 kJ/mol
Entropy at 298.15 K (vibrations below 60 cm^-1 counted as 60): 510.3 J/(mol K)
Rotational constants (GHz): 1.094, 0.221, 0.215

COC(=O)c1ccc(C(C)=O)o1, C8H8O4

20
C8H8O4
C 3.45 -1.99 0.86
O 2.37 -1.55 0.04
C 1.50 -0.75 0.66
O 1.59 -0.40 1.81
C 0.42 -0.36 -0.26
C 0.16 -0.67 -1.56
C -1.04 0.01 -1.90
C -1.42 0.68 -0.77
C -2.58 1.54 -0.49
C -2.70 2.11 0.89
O -3.38 1.76 -1.38
O -0.54 0.45 0.24
H 3.08 -2.55 1.71
H 4.02 -1.13 1.22
H 4.07 -2.62 0.23
H 0.76 -1.30 -2.19
H -1.57 0.02 -2.83
H -1.82 2.70 1.14
H -2.76 1.31 1.62
H -3.59 2.73 0.94

Harmonic vibrations (cm^-1): 51, 61, 96, 106, 119, 152, 164, 193, 252, 307, 335, 396, 484, 539, 558, 618, 638, 675, 780, 810, 838, 910, 940, 949, 990, 1031, 1036, 1045, 1130, 1185, 1186, 1228, 1260, 1303, 1338, 1398, 1413, 1470, 1478, 1480, 1496, 1509, 1553, 1617, 1749, 1799, 3054, 3068, 3125, 3151, 3173, 3184, 3272, 3284
Zero-point energy: 395 kJ/mol
Entropy at 298.15 K (vibrations below 60 cm^-1 counted as 60): 453.1 J/(mol K)
Rotational constants (GHz): 2.686, 0.476, 0.406

C[S@@](=O)C[C@@H](F)c1ccco1, C7H9FO2S

20
C7H9FO2S
C -1.17 -1.15 -2.99
S -2.19 -0.90 -1.53
O -2.17 -2.18 -0.78
C -1.10 0.23 -0.61
C 0.13 -0.45 -0.07
F 1.06 -0.58 -1.11
C 0.75 0.31 1.05
C 1.21 -0.08 2.26
C 1.70 1.11 2.90
C 1.49 2.12 2.02
O 0.91 1.65 0.88
H -1.75 -1.78 -3.66
H -0.98 -0.18 -3.46
H -0.24 -1.63 -2.71
H -0.85 1.09 -1.24
H -1.72 0.58 0.21
H -0.12 -1.45 0.28
H 1.21 -1.08 2.65
H 2.14 1.20 3.87
H 1.69 3.17 2.04

Harmonic vibrations (cm^-1): 33, 52, 84, 101, 171, 190, 234, 252, 335, 343, 393, 432, 526, 610, 658, 696, 730, 759, 798, 825, 838, 888, 900, 941, 954, 969, 1026, 1032, 1081, 1104, 1109, 1170, 1187, 1243, 1260, 1295, 1339, 1370, 1377, 1427, 1440, 1456, 1473, 1545, 1648, 3054, 3070, 3089, 3134, 3155, 3178, 3262, 3272, 3293
Zero-point energy: 400 kJ/mol
Entropy at 298.15 K (vibrations below 60 cm^-1 counted as 60): 438.9 J/(mol K)
Rotational constants (GHz): 2.472, 0.482, 0.468

Nc1cccc(/C=C/CO)c1, C9H11NO

22
C9H11NO
N -3.00 1.45 -1.11
C -1.75 1.52 -0.50
C -1.28 2.74 0.00
C -0.06 2.80 0.66
C 0.70 1.65 0.83
C 0.24 0.43 0.34
C 1.08 -0.77 0.55
C 0.78 -2.03 0.21
C 1.72 -3.17 0.44
O 2.09 -3.80 -0.78
C -0.98 0.38 -0.32
H -3.11 0.68 -1.74
H -3.30 2.31 -1.53
H -1.88 3.64 -0.12
H 0.29 3.75 1.04
H 1.65 1.70 1.35
H 2.03 -0.58 1.03
H -0.15 -2.27 -0.28
H 2.60 -2.82 0.98
H 1.24 -3.95 1.03
H 2.45 -3.12 -1.36
H -1.36 -0.56 -0.71

Harmonic vibrations (cm^-1): 14, 77, 101, 132, 222, 267, 280, 301, 334, 343, 415, 451, 508, 536, 591, 619, 650, 697, 770, 788, 842, 874, 893, 946, 981, 988, 995, 1013, 1056, 1094, 1122, 1140, 1185, 1198, 1201, 1285, 1319, 1335, 1345, 1355, 1381, 1423, 1500, 1514, 1532, 1636, 1654, 1670, 1704, 3021, 3094, 3135, 3163, 3175, 3177, 3184, 3202, 3568, 3670, 3835
Zero-point energy: 482 kJ/mol
Entropy at 298.15 K (vibrations below 60 cm^-1 counted as 60): 426.6 J/(mol K)
Rotational constants (GHz): 2.435, 0.500, 0.425